Relaxed molecules, computed positions (Å). Atoms in no particular order

Positions:
H1 0.913 1.058 0.602
C2 1.276 -2.558 2.441
C3 -1.318 2.047 -2.793
F4 -0.503 2.272 -3.900
O5 0.277 -1.865 3.183
C6 -0.483 1.750 -1.600
H7 0.228 2.511 -1.299
H8 -1.292 -0.147 -1.232
H9 -1.976 1.211 -3.028
C10 0.111 -0.849 0.943
H11 -0.599 -1.609 0.635
C12 -0.583 0.608 -0.908
C13 0.940 -1.170 2.114
H14 0.903 -3.351 1.803
H15 -1.914 2.949 -2.656
C16 0.208 0.305 0.270
H17 2.190 -2.770 2.981
H18 1.617 -0.391 2.447

Bonds of each atom but hydrogen, with their lengths:
C2: O5 1.424, C13 1.465, H14 1.084, H17 1.083
C3: F4 1.393, C6 1.486, H9 1.090, H15 1.090
F4: C3 1.393
O5: C2 1.424, C13 1.437
C6: C3 1.486, H7 1.084, C12 1.339
C10: H11 1.085, C13 1.470, C16 1.339
C12: C6 1.339, H8 1.085, C16 1.451
C13: C2 1.465, O5 1.437, C10 1.470, H18 1.084
C16: H1 1.084, C10 1.339, C12 1.451

Double bonds: C6=C12, C10=C16

SMILES: FC/C=C/C=C/[C@@H]1CO1

Atoms in the order of the SMILES: F4, C3, C6, C12, C16, C10, C13, C2, O5

---

Positions:
C1 -2.341 -1.907 -0.497
C2 2.204 1.724 0.716
O3 -3.470 -1.466 -0.502
C4 -1.076 -1.109 -0.611
H5 -0.352 2.173 0.254
H6 3.914 0.927 0.002
H7 2.169 2.561 0.015
O8 1.615 -0.474 -0.007
O9 -2.399 0.937 -0.427
H10 3.595 0.498 1.513
H11 -3.071 0.240 -0.533
H12 -2.951 -3.662 -0.389
H13 -0.731 -1.223 -1.643
C14 1.226 0.663 0.224
C15 -0.148 1.128 0.064
H16 -0.291 -1.559 -0.010
H17 1.824 2.115 1.664
C18 -1.197 0.359 -0.297
N19 3.573 1.289 0.883
O20 -2.093 -3.216 -0.421

Bonds of each atom but hydrogen, with their lengths:
C1: O3 1.212, C4 1.500, O20 1.334
C2: H7 1.092, C14 1.525, H17 1.094, N19 1.446
O3: C1 1.212
C4: C1 1.500, H13 1.094, H16 1.086, C18 1.506
O8: C14 1.224
O9: H11 0.974, C18 1.340
C14: C2 1.525, O8 1.224, C15 1.459
C15: H5 1.082, C14 1.459, C18 1.350
C18: C4 1.506, O9 1.340, C15 1.350
N19: C2 1.446, H6 1.012, H10 1.011
O20: C1 1.334, H12 0.968

Double bonds: C1=O3, O8=C14, C15=C18

SMILES: NCC(=O)/C=C(/O)CC(=O)O

Atoms in the order of the SMILES: N19, C2, C14, O8, C15, C18, O9, C4, C1, O3, O20

---

Positions:
C1 0.989 1.268 -0.021
H2 1.776 4.137 -1.183
H3 -3.552 -1.459 1.659
C4 0.815 2.511 -0.468
O5 0.070 0.729 0.868
H6 2.539 2.709 -1.514
C7 -1.555 -0.850 1.405
H8 -0.776 -0.467 -0.566
N9 1.648 3.160 -1.384
H10 -0.056 3.068 -0.152
F11 -0.364 -3.029 -0.658
O12 0.618 -1.472 0.598
C13 -0.451 -0.489 0.476
C14 -2.763 -1.199 0.970
F15 1.057 -1.711 -1.573
H16 -1.310 -0.810 2.457
H17 1.833 0.639 -0.272
H18 -2.987 -1.238 -0.087
F19 1.723 -3.172 -0.135
C20 0.749 -2.326 -0.421

Bonds of each atom but hydrogen, with their lengths:
C1: C4 1.332, O5 1.388, H17 1.082
C4: C1 1.332, N9 1.398, H10 1.081
O5: C1 1.388, C13 1.382
C7: C13 1.487, C14 1.331, H16 1.081
N9: H2 1.006, C4 1.398, H6 1.007
F11: C20 1.338
O12: C13 1.457, C20 1.336
C13: O5 1.382, C7 1.487, H8 1.092, O12 1.457
C14: H3 1.079, C7 1.331, H18 1.081
F15: C20 1.342
F19: C20 1.321
C20: F11 1.338, O12 1.336, F15 1.342, F19 1.321

Double bonds: C1=C4, C7=C14

SMILES: C=C[C@@H](O/C=C/N)OC(F)(F)F

Atoms in the order of the SMILES: C14, C7, C13, O5, C1, C4, N9, O12, C20, F11, F15, F19